Computed isomers (gas phase, 298.15 K, machine-learned potential, ±1.7 kJ/mol)

C4H6N2OS

isomer,enthalpy above the lowest of these (kJ/mol)
CC#CNC(=S)NO,321
OCc1cc(S)n[nH]1,87
C[S@@](=O)c1cnc[nH]1,104
C#CNC(=O)NSC,177
N#CCSCC(N)=O,0
C#CNC(=S)NOC,386
C=CNC(=S)NC=O,16
N#CCC(=N)OCS,82

C6H15NOSSi

isomer,enthalpy above the lowest of these (kJ/mol)
C[Si](C)(C)CN(C=O)CS,38
C[Si](C)(C)[C@@H]1CS[C@H](N)O1,63
C[S@@](=O)[C@@H]1N[C@H]1[Si](C)(C)C,207
C[Si](C)(C)COC(=S)CN,97
C[Si](C)(C)CNC(=O)CS,0
CS[C@@H](C[Si](C)(C)C)N=O,247